Enthalpies of isomers (computed, gas phase, 298.15 K)

C8H9NO3 (±0.5 kcal/mol)

isomer                  ΔH relative to the lowest isomer listed (kcal/mol)
O=C(Cc1ccncc1)OCO       0.0
NC(=O)CC(=O)Cc1ccco1    4.8
O=C(CO)OCc1ccncc1       6.7
C=C(C)CC(=O)OC(=O)CC#N  12.9
C=CCCC(=O)OC(=O)CC#N    15.7
O=C(Cc1ccco1)/N=C/CO    30.9
O=C(COc1ccccc1)NO       39.8
CC#C/C=N\C(=O)COC(C)=O  43.3
C#CC/C=N/C(=O)COC(C)=O  47.9
CCC(=O)O/N=C\c1ccco1    48.2
CC#CCC(=O)/N=C\C(=O)OC  51.2
C#CCCC(=O)O/N=C/C(C)=O  78.4

C8H11NO (±0.2 kcal/mol)

isomer             ΔH relative to the lowest isomer listed (kcal/mol)
C#CC/C(CCC=C)=N\O  0.0
C#CC/C(CCC=C)=N/O  0.2

C6H10O2S (±0.19 kcal/mol)

isomer                    ΔH relative to the lowest isomer listed (kcal/mol)
O=C1CC[C@@H](O)C[C@@H]1S  0.0
O=C1CC[C@@H](O)C[C@H]1S   0.8